Calculated conformers (isolated molecules, atoms numbered as in the SMILES, hydrogens last, machine-learned potential, ±0.4 kJ/mol)

COC(=O)[C@@H]1C[N@@]1C1CC1:

conformer  shape                                                  ΔE (kJ/mol)
1          C1-O2-C3-O4 0°; O2-C3-C5-C6 -157°; C6-N7-C8-C9 176°    0.0
2          C1-O2-C3-O4 -2°; O2-C3-C5-C6 29°; C6-N7-C8-C9 177°     0.9
3          C1-O2-C3-O4 173°; O2-C3-C5-C6 162°; C6-N7-C8-C9 -179°  32.0

COC(=O)[C@@H]1C[N@]1C1CC1:

conformer  shape                                                 ΔE (kJ/mol)
1          C1-O2-C3-O4 0°; O2-C3-C5-C6 -161°; C6-N7-C8-C9 120°   0.0
2          C1-O2-C3-O4 -1°; O2-C3-C5-C6 -159°; C6-N7-C8-C9 118°  0.0
3          C1-O2-C3-O4 -3°; O2-C3-C5-C6 15°; C6-N7-C8-C9 124°    8.0

CC(=O)N[C@@H]1[C@@H](C=O)CCO[C@@H]1S(C)(=O)=O:

conformer  shape                                                                                                                                                                    ΔE (kJ/mol)
1          C1-C2-N4-C5 -175°; C2-N4-C5-C6 -94°; C5-C6-C7-O8 129°; O11-C12-S13-C14 54°; N4 on C5 equatorial; C7 on C6 equatorial; S13 on C12 axial; hydrogen bond N4-H···O16 2.03 Å  0.0
2          C1-C2-N4-C5 -169°; C2-N4-C5-C6 -76°; C5-C6-C7-O8 10°; O11-C12-S13-C14 63°; N4 on C5 axial; C7 on C6 axial; S13 on C12 equatorial; hydrogen bond N4-H···O15 2.12 Å        0.1
3          C1-C2-N4-C5 -167°; C2-N4-C5-C6 -160°; C5-C6-C7-O8 131°; O11-C12-S13-C14 34°; N4 on C5 equatorial; C7 on C6 equatorial; S13 on C12 axial                                  0.8
4          C1-C2-N4-C5 -178°; C2-N4-C5-C6 -153°; C5-C6-C7-O8 -131°; O11-C12-S13-C14 132°; N4 on C5 equatorial; C7 on C6 equatorial; S13 on C12 axial                                9.5
5          C1-C2-N4-C5 179°; C2-N4-C5-C6 -153°; C5-C6-C7-O8 11°; O11-C12-S13-C14 134°; N4 on C5 equatorial; C7 on C6 equatorial; S13 on C12 axial                                   11.5

CC(=O)N[C@@H]1[C@H](C=O)CCO[C@@H]1S(C)(=O)=O:

conformer  shape                                                                                                                                                                    ΔE (kJ/mol)
1          C1-C2-N4-C5 -165°; C2-N4-C5-C6 -133°; C5-C6-C7-O8 -136°; O11-C12-S13-C14 -177°; N4 on C5 axial; C7 on C6 equatorial; S13 on C12 equatorial                               0.0
2          C1-C2-N4-C5 -164°; C2-N4-C5-C6 -94°; C5-C6-C7-O8 129°; O11-C12-S13-C14 63°; N4 on C5 axial; C7 on C6 equatorial; S13 on C12 equatorial; hydrogen bond N4-H···O16 2.22 Å  0.2
3          C1-C2-N4-C5 -170°; C2-N4-C5-C6 -127°; C5-C6-C7-O8 -135°; O11-C12-S13-C14 -176°; N4 on C5 axial; C7 on C6 equatorial; S13 on C12 equatorial                               1.5
4          C1-C2-N4-C5 -171°; C2-N4-C5-C6 -165°; C5-C6-C7-O8 45°; O11-C12-S13-C14 51°; hydrogen bond N4-H···O8 1.99 Å                                                               10.4
5          C1-C2-N4-C5 -179°; C2-N4-C5-C6 -82°; C5-C6-C7-O8 -163°; O11-C12-S13-C14 53°; hydrogen bond N4-H···O15 2.08 Å                                                             15.8

CC(=O)N[C@@H]1[C@H](C=O)CCO[C@H]1S(C)(=O)=O:

conformer  shape                                                                                                                                                                      ΔE (kJ/mol)
1          C1-C2-N4-C5 174°; C2-N4-C5-C6 -89°; C5-C6-C7-O8 -115°; O11-C12-S13-C14 -54°; N4 on C5 axial; C7 on C6 equatorial; S13 on C12 axial                                         0.0
2          C1-C2-N4-C5 -169°; C2-N4-C5-C6 -71°; C5-C6-C7-O8 -124°; O11-C12-S13-C14 -47°; N4 on C5 equatorial; C7 on C6 axial; S13 on C12 equatorial; hydrogen bond N4-H···O16 2.10 Å  1.2
3          C1-C2-N4-C5 -178°; C2-N4-C5-C6 -169°; C5-C6-C7-O8 -119°; O11-C12-S13-C14 -62°; N4 on C5 axial; C7 on C6 equatorial; S13 on C12 axial                                       1.9
4          C1-C2-N4-C5 -176°; C2-N4-C5-C6 -163°; C5-C6-C7-O8 -123°; O11-C12-S13-C14 -146°; N4 on C5 axial; C7 on C6 equatorial; S13 on C12 axial                                      3.4

CC(=O)N[C@H]1[C@H](C=O)CCO[C@@H]1S(C)(=O)=O:

conformer  shape                                                                                                                                                                       ΔE (kJ/mol)
1          C1-C2-N4-C5 167°; C2-N4-C5-C6 87°; C5-C6-C7-O8 125°; O11-C12-S13-C14 43°; N4 on C5 equatorial; C7 on C6 equatorial; S13 on C12 equatorial; hydrogen bond N4-H···O15 2.21 Å  0.0
2          C1-C2-N4-C5 -175°; C2-N4-C5-C6 76°; C5-C6-C7-O8 -149°; O11-C12-S13-C14 49°; N4 on C5 axial; C7 on C6 axial; S13 on C12 axial                                                6.2
3          C1-C2-N4-C5 -171°; C2-N4-C5-C6 -65°; C5-C6-C7-O8 134°; O11-C12-S13-C14 58°                                                                                                  8.8
4          C1-C2-N4-C5 177°; C2-N4-C5-C6 162°; C5-C6-C7-O8 -145°; O11-C12-S13-C14 144°; N4 on C5 axial; C7 on C6 axial; S13 on C12 axial                                               9.1
5          C1-C2-N4-C5 167°; C2-N4-C5-C6 72°; C5-C6-C7-O8 -138°; O11-C12-S13-C14 52°; hydrogen bond N4-H···O16 2.22 Å                                                                  10.6